# Reaction energies, computed (isolated molecules, 298.15 K, machine-learned potential, ±0.02 eV)

{"reaction": "CC(C)(C)CC(=O)Cl + O (water) = CC(C)(C)CC(=O)O + Cl (hydrogen chloride)", "type": "hydrolysis of the acyl chloride", "delta_h_ev": -0.384, "delta_g_ev": -0.347}
{"reaction": "NC=CCC(N)=O + Cl (hydrogen chloride) = NCC(Cl)CC(N)=O", "type": "addition of hydrogen chloride to the C=C bond", "delta_h_ev": -0.444, "delta_g_ev": 0.038}
{"reaction": "CC#CC(=S)CC(=O)O + ClCl (chlorine) = CC#CC(=S)C(Cl)C(=O)O + Cl (hydrogen chloride)", "type": "chlorination of a saturated carbon", "delta_h_ev": -1.015, "delta_g_ev": -0.983}